## Enthalpies of isomers (computed, isolated molecules, 298.15 K, from a machine-learned potential, ±2 kJ/mol)

### C4H12N2O2S

isomer,ΔH relative to the lowest isomer listed (kJ/mol)
CCCS(=O)(=O)NCN,0
CCNS(=O)(=O)CCN,11
CS(=O)(=O)C[C@@H](N)CN,16
CS(=O)(=O)[C@@H](N)CCN,19
CCCNS(=O)(=O)CN,12
CNS(=O)(=O)CN(C)C,72
CCS(=O)(=O)NCCN,7

### C11H11NO

isomer,ΔH relative to the lowest isomer listed (kJ/mol)
C=Cc1c[nH]c2cc(OC)ccc12,118
CC(=O)c1ccc2c(C)c[nH]c2c1,0
CCc1c[nH]c2cc(C=O)ccc12,25
C=Cc1ccc2c(OC)c[nH]c2c1,136